Isomers (calculated, isolated molecules, 298.15 K)

C5H7BrO3 (±0.8 kJ/mol):

isomer: relative enthalpy (kJ/mol)
O=C1OC[C@H](CO)[C@@H]1Br: 2
O=C1OC[C@H](CO)[C@H]1Br: 0

C13H17NO (±3 kJ/mol):

O=CC[C@H](CC1CCC1)c1ccncc1: 43
O=CN(CCc1ccccc1)CC1CC1: 0

C5H10OSSi (±1.5 kJ/mol):

C#CC[SiH2]OCSC: 0
C=CCOC(=S)C[SiH3]: 35
C=CCC(=S)OC[SiH3]: 61

C6H12O2 (±0.8 kJ/mol):

C=C(C)[C@H](O)[C@@H](C)O: 4
C=C(C)[C@H](O)[C@H](C)O: 0

C6H9FO3S (±0.9 kJ/mol):

C=C[C@H](F)O/C=C\S(C)(=O)=O: 11
C=C[C@H](F)O/C=C/S(C)(=O)=O: 0

C8H14O3 (±0.9 kJ/mol):

C=C[C@H](OC)OC/C=C/OC: 0
C=C[C@H](OC)OC/C=C\OC: 7